Enthalpies of isomers of C9H9NS, calculated (isolated molecules, 298.15 K, from a machine-learned potential, ±0.9 kJ/mol)

isomer: enthalpy above the lowest of these (kJ/mol)
- S/C=C\C=N/c1ccccc1: 21
- S/C=C/C=N/c1ccccc1: 7
- S/C=C/C=N\c1ccccc1: 15
- S/C=C\C=N\c1ccccc1: 0